Electron affinities of radicals (computed, gas phase, 298.15 K, from a machine-learned potential, ±0.5 kcal/mol):

radical: anion | electron affinity (kcal/mol)
COc1ccc(C([NH])=O)s1: COc1ccc(C([NH-])=O)s1 | 70.2